Electron affinities of radicals (computed, isolated molecules, 298.15 K, from a machine-learned potential, ±0.02 eV)

radical: anion | electron affinity (eV)
NC[C](Cl)C=O: NC[C-](Cl)C=O | 2.140
[NH]c1ccc(CC([SiH3])C=O)cc1: [NH-]c1ccc(CC([SiH3])C=O)cc1 | 1.859
Nc1ccc(C[C]([SiH3])C=O)cc1: Nc1ccc(C[C-]([SiH3])C=O)cc1 | 2.433
[NH]c1ccc(CCC=O)cc1: [NH-]c1ccc(CCC=O)cc1 | 1.765
Nc1ccc(C[CH]C=O)cc1: Nc1ccc(C[CH-]C=O)cc1 | 1.898